## Interaction energies, computed (gas phase, molecules kept rigid in the shapes that they have in contact, zero with the same shapes far apart, ±0.1 kcal/mol)

### CC#C[C@@H](O)Cl and pyridine, c1ccncc1, H···N

distance (Å),interaction energy (kcal/mol)
1.39,-3.2
1.59,-10.0
1.79,-11.4
1.99,-10.7
2.19,-9.1
2.49,-6.7
2.79,-4.8
3.29,-2.7
3.79,-1.5
4.79,-0.6
5.79,-0.3
7.79,-0.1

### C/C=C/CCl and toluene, Cc1ccccc1, C···C

distance (Å),interaction energy (kcal/mol)
3.13,-2.2
3.33,-4.1
3.53,-4.6
3.73,-4.3
3.93,-3.8
4.23,-2.9
4.53,-2.2
5.03,-1.3
5.53,-0.8
6.53,-0.3
7.53,-0.1
9.53,0.0

### pyridinium, c1cc[nH+]cc1 and OC=O, H···O

distance (Å),interaction energy (kcal/mol)
1.31,-8.2
1.51,-16.1
1.71,-17.7
1.91,-16.8
2.11,-15.1
2.41,-12.3
2.71,-10.0
3.21,-7.3
3.71,-5.5
4.71,-3.5
5.71,-2.5
7.71,-1.4

### C=C(C)CCCl and hydrogen sulfide, S, Cl···S

distance (Å),interaction energy (kcal/mol)
3.65,-2.3
3.85,-3.2
4.05,-3.4
4.25,-3.3
4.45,-3.0
4.75,-2.5
5.05,-2.1
5.55,-1.4
6.05,-0.9
7.05,-0.4
8.05,-0.2
10.05,-0.1

### O=[N+]([O-])CO[SiH3] and methanethiol, CS, N···S

distance (Å),interaction energy (kcal/mol)
3.02,-2.8
3.22,-4.7
3.42,-5.2
3.62,-4.9
3.82,-4.3
4.12,-3.4
4.42,-2.6
4.92,-1.6
5.42,-1.1
6.42,-0.5
7.42,-0.3
9.42,-0.1

### C=C=CCC=C and OC=O, C···H

distance (Å),interaction energy (kcal/mol)
1.91,-3.2
2.11,-5.7
2.31,-6.3
2.51,-6.0
2.71,-5.3
3.01,-4.2
3.31,-3.3
3.81,-2.1
4.31,-1.4
5.31,-0.6
6.31,-0.3
8.31,-0.1